Calculated electron affinities of radicals (gas phase, 298.15 K, ±0.5 kcal/mol):

radical: anion | electron affinity (kcal/mol)
- [S]c1ccc(S)nc1: [S-]c1ccc(S)nc1 | 60.8
- [S]c1ccc(S)cn1: [S-]c1ccc(S)cn1 | 63.4